## Effects of one substituent, computed (gas phase, 298.15 K, from a machine-learned potential, ±2 kJ/mol)

### Bond dissociation enthalpy

| substituent | molecule | product | bond dissociation enthalpy (kJ/mol) |
| --- | --- | --- | --- |
| acetamido | CC(=O)NCC(N)CCl | CC(=O)NC[C](N)CCl + [H] | 360 |
| methylthio | CSCC(N)CCl | CSC[C](N)CCl + [H] | 362 |
| nitro | NC(CCl)C[N+](=O)[O-] | N[C](CCl)C[N+](=O)[O-] + [H] | 366 |
| amino | NCC(N)CCl | NC[C](N)CCl + [H] | 367 |
| chloro | NC(CCl)CCl | N[C](CCl)CCl + [H] | 368 |
| formyl | NC(CCl)CC=O | N[C](CCl)CC=O + [H] | 370 |
| methoxycarbonyl | COC(=O)CC(N)CCl | COC(=O)C[C](N)CCl + [H] | 370 |
| carbamoyl | NC(=O)CC(N)CCl | N[C](CCl)CC(N)=O + [H] | 370 |
| H | CC(N)CCl | C[C](N)CCl + [H] | 371 |
| methyl | CCC(N)CCl | CC[C](N)CCl + [H] | 372 |
| carboxy | NC(CCl)CC(=O)O | N[C](CCl)CC(=O)O + [H] | 374 |
| cyano | N#CCC(N)CCl | N#CC[C](N)CCl + [H] | 375 |

| substituent | molecule | product | bond dissociation enthalpy (kJ/mol) |
| --- | --- | --- | --- |
| vinyl | C=Cc1cnccn1 | C=Cc1cnc[c]n1 + [H] | 448 |
| phenyl | c1ccc(-c2cnccn2)cc1 | [c]1cncc(-c2ccccc2)n1 + [H] | 448 |
| cyclopropyl | c1cnc(C2CC2)cn1 | [c]1cncc(C2CC2)n1 + [H] | 448 |
| ethynyl | C#Cc1cnccn1 | C#Cc1cnc[c]n1 + [H] | 450 |
| acetyl | CC(=O)c1cnccn1 | CC(=O)c1cnc[c]n1 + [H] | 451 |
| acetamido | CC(=O)Nc1cnccn1 | CC(=O)Nc1cnc[c]n1 + [H] | 452 |
| acetoxy | CC(=O)Oc1cnccn1 | CC(=O)Oc1cnc[c]n1 + [H] | 454 |
| trifluoromethyl | FC(F)(F)c1cnccn1 | FC(F)(F)c1cnc[c]n1 + [H] | 454 |
| chloro | Clc1cnccn1 | Clc1cnc[c]n1 + [H] | 454 |
| bromo | Brc1cnccn1 | Brc1cnc[c]n1 + [H] | 454 |
| hydroxymethyl | OCc1cnccn1 | OCc1cnc[c]n1 + [H] | 455 |
| carboxy | O=C(O)c1cnccn1 | O=C(O)c1cnc[c]n1 + [H] | 457 |

### Deprotonation enthalpy

| substituent | molecule | product | deprotonation enthalpy (kJ/mol) |
| --- | --- | --- | --- |
| nitro | O=C(O)CC(O)C[N+](=O)[O-] | O=C(O)CC(O)[CH-][N+](=O)[O-] | 1395 |
| formyl | O=CCC(O)CC(=O)O | O=C[CH-]C(O)CC(=O)O | 1417 |
| acetyl | CC(=O)CC(O)CC(=O)O | CC(=O)[CH-]C(O)CC(=O)O | 1428 |
| methylsulfonyl | CS(=O)(=O)CC(O)CC(=O)O | CS(=O)(=O)[CH-]C(O)CC(=O)O | 1462 |
| methoxycarbonyl | COC(=O)CC(O)CC(=O)O | COC(=O)[CH-]C(O)CC(=O)O | 1465 |
| carbamoyl | NC(=O)CC(O)CC(=O)O | NC(=O)[CH-]C(O)CC(=O)O | 1472 |
| cyano | N#CCC(O)CC(=O)O | N#C[CH-]C(O)CC(=O)O | 1477 |